## Computed conformers (isolated molecules, atoms numbered as in the SMILES, hydrogens last, machine-learned potential, ±0.1 kcal/mol)

### O=C(O)N(CO)C(F)F

| conformer | shape | energy above the lowest (kcal/mol) |
| --- | --- | --- |
| 1 | O1-C2-O3-H10 -1°; O1-C2-N4-C5 0°; C2-N4-C5-O6 66°; N4-C5-O6-H13 -70°; C2-N4-C7-F8 125°; hydrogen bond O6-H···O1 2.29 Å | 0.00 |
| 2 | O1-C2-O3-H10 -1°; O1-C2-N4-C5 -179°; C2-N4-C5-O6 71°; N4-C5-O6-H13 -73°; C2-N4-C7-F8 123° | 0.75 |
| 3 | O1-C2-O3-H10 0°; O1-C2-N4-C5 -6°; C2-N4-C5-O6 -85°; N4-C5-O6-H13 -69°; C2-N4-C7-F8 124° | 1.37 |
| 4 | O1-C2-O3-H10 160°; O1-C2-N4-C5 167°; C2-N4-C5-O6 63°; N4-C5-O6-H13 67°; C2-N4-C7-F8 119°; hydrogen bond O3-H···O6 1.90 Å | 3.42 |

### CC(C)c1cc2cccc(O)c2[nH]1

| conformer | shape | energy above the lowest (kcal/mol) |
| --- | --- | --- |
| 1 | C1-C2-C4-C5 -118°; C9-C10-O11-H25 0° | 0.00 |
| 2 | C1-C2-C4-C5 118°; C9-C10-O11-H25 -179° | 3.72 |

### CO[C@@H]1C[C@@H]2[C@@H](C[C@H]3NCNC[C@H]23)[C@@H](C(N)=O)CN1

| conformer | shape | energy above the lowest (kcal/mol) |
| --- | --- | --- |
| 1 | C1-O2-C3-C4 -169°; C6-C14-C15-N16 105°; C14-C15-N16-H39 173°; C7 on C8 equatorial; C5 on C13 equatorial; hydrogen bond N16-H···N19 1.98 Å | 0.00 |
| 2 | C1-O2-C3-C4 -68°; C6-C14-C15-N16 110°; C14-C15-N16-H39 3°; C7 on C8 equatorial; C5 on C13 equatorial; hydrogen bond N16-H···N19 1.97 Å | 0.52 |
| 3 | C1-O2-C3-C4 -65°; C6-C14-C15-N16 -162°; C14-C15-N16-H39 -18°; C7 on C8 equatorial; C5 on C13 equatorial | 0.84 |
| 4 | C1-O2-C3-C4 -166°; C6-C14-C15-N16 -146°; C14-C15-N16-H39 180°; C7 on C8 equatorial; C5 on C13 equatorial | 0.94 |
| 5 | C1-O2-C3-C4 -169°; C6-C14-C15-N16 88°; C14-C15-N16-H39 23°; C7 on C8 equatorial; C5 on C13 equatorial; hydrogen bond N16-H···N19 1.99 Å | 1.04 |

### CO[C@@H]1C[C@@H]2[C@@H]3CNCN[C@@H]3C[C@@H]2[C@H](C(N)=O)CN1

| conformer | shape | energy above the lowest (kcal/mol) |
| --- | --- | --- |
| 1 | C1-O2-C3-C4 -172°; C13-C14-C15-N16 130°; C14-C15-N16-H39 -6° | 0.00 |
| 2 | C1-O2-C3-C4 62°; C13-C14-C15-N16 78°; C14-C15-N16-H39 178° | 0.07 |
| 3 | C1-O2-C3-C4 54°; C13-C14-C15-N16 -98°; C14-C15-N16-H39 -9°; hydrogen bond N16-H···N19 1.96 Å | 0.12 |
| 4 | C1-O2-C3-C4 -170°; C13-C14-C15-N16 79°; C14-C15-N16-H39 -5° | 0.87 |
| 5 | C1-O2-C3-C4 -77°; C13-C14-C15-N16 -69°; C14-C15-N16-H39 16°; C5 on C6 equatorial; C12 on C11 axial | 2.83 |

### CO[C@@H]1C[C@@H]2[C@@H]3CNCN[C@H]3C[C@@H]2[C@H](C(N)=O)CN1

| conformer | shape | energy above the lowest (kcal/mol) |
| --- | --- | --- |
| 1 | C1-O2-C3-C4 -170°; C13-C14-C15-N16 136°; C14-C15-N16-H39 -9°; C5 on C6 equatorial; C12 on C11 equatorial | 0.00 |
| 2 | C1-O2-C3-C4 54°; C13-C14-C15-N16 162°; C14-C15-N16-H39 18°; C5 on C6 equatorial; C12 on C11 equatorial | 0.92 |
| 3 | C1-O2-C3-C4 54°; C13-C14-C15-N16 -91°; C14-C15-N16-H39 -173°; C5 on C6 equatorial; C12 on C11 equatorial; hydrogen bond N16-H···N19 1.96 Å | 1.83 |
| 4 | C1-O2-C3-C4 -81°; C13-C14-C15-N16 165°; C14-C15-N16-H39 167°; C5 on C6 equatorial; C12 on C11 equatorial | 2.12 |

### CO[C@@H]1C[C@@H]2[C@H]3CNCN[C@H]3C[C@@H]2[C@H](C(N)=O)CN1

| conformer | shape | energy above the lowest (kcal/mol) |
| --- | --- | --- |
| 1 | C1-O2-C3-C4 -169°; C13-C14-C15-N16 156°; C14-C15-N16-H39 8°; C5 on C6 axial; C12 on C11 equatorial | 0.00 |
| 2 | C1-O2-C3-C4 -70°; C13-C14-C15-N16 75°; C14-C15-N16-H39 4°; C5 on C6 equatorial; C12 on C11 axial | 1.01 |
| 3 | C1-O2-C3-C4 -167°; C13-C14-C15-N16 159°; C14-C15-N16-H39 -11°; C5 on C6 equatorial; C12 on C11 axial | 1.14 |
| 4 | C1-O2-C3-C4 72°; C13-C14-C15-N16 75°; C14-C15-N16-H39 14°; C5 on C6 equatorial; C12 on C11 axial | 2.18 |